## Calculated geometry and vibrations (isolated molecules, Å, at the energy minimum)

### CC(=O)NCSC(=O)Cc1ccc(C#N)cc1, C12H12N2O2S

29
C12H12N2O2S
C 0.854 -1.085 3.051
C 1.694 -1.375 0.816
H 1.782 1.887 1.719
N -1.753 0.936 -2.159
H 3.008 -0.148 -1.135
C -3.457 -0.107 -0.776
C -2.582 -0.142 -2.001
C 0.303 -1.641 4.253
N -0.144 -2.089 5.223
C -0.738 0.912 -3.161
H -1.617 1.572 -1.393
C 1.615 0.822 1.797
C 1.929 -0.005 0.718
H -0.435 1.924 -3.408
H 3.091 1.447 -0.357
H 0.844 0.928 3.799
C 1.160 -1.919 1.975
S 0.763 0.004 -2.655
H 0.978 -2.981 2.052
C 2.449 0.592 -0.564
O 0.693 2.131 -1.107
H -3.001 -0.733 -0.010
H -3.581 0.898 -0.380
C 1.269 1.100 -1.373
O -2.597 -1.059 -2.800
C 1.083 0.290 2.961
H -1.108 0.390 -4.038
H 1.925 -2.021 -0.021
H -4.426 -0.528 -1.025

Frequencies (harmonic, cm-1): 9, 16, 31, 41, 56, 67, 82, 104, 139, 141, 182, 239, 280, 316, 337, 392, 407, 418, 450, 459, 514, 547, 549, 557, 600, 606, 655, 666, 686, 708, 716, 780, 824, 835, 853, 871, 947, 976, 990, 990, 1022, 1041, 1058, 1060, 1131, 1142, 1200, 1205, 1219, 1231, 1255, 1289, 1307, 1320, 1335, 1349, 1406, 1444, 1445, 1477, 1480, 1495, 1534, 1547, 1614, 1658, 1722, 1759, 2282, 3056, 3068, 3107, 3130, 3133, 3164, 3177, 3187, 3194, 3211, 3212, 3637
Zero-point energy: 582.2 kJ/mol
Entropy at 298.15 K (vibrations below 60 cm^-1 counted as 60): 564.7 J/(mol K)
Rotational constants (GHz): 0.602, 0.251, 0.204

### CC(=O)NCSC(=O)Cc1ccc(Cl)cc1, C11H12ClNO2S

28
C11H12ClNO2S
H 1.533 -3.266 -0.584
O -0.922 -2.635 -2.654
H 0.804 1.167 2.665
C 1.331 2.874 -0.762
C 2.234 1.991 1.300
C -0.152 1.922 0.898
H -2.830 -2.599 -1.164
C 0.052 2.529 -0.339
C -0.302 -2.720 -1.612
H 1.449 -3.694 -2.309
C -2.281 -2.197 -0.318
H -0.361 -2.484 0.432
O -1.257 -0.815 1.867
C 2.411 2.601 0.065
H 3.088 1.788 1.928
C -1.535 1.507 1.334
S -2.492 -0.387 -0.416
C 1.186 -2.947 -1.565
Cl 4.008 3.028 -0.451
H -1.672 1.684 2.400
H 1.490 3.346 -1.720
C -1.697 0.017 1.104
H -2.292 2.059 0.779
H -0.793 2.733 -0.982
H -2.716 -2.522 0.621
N -0.919 -2.616 -0.395
H 1.684 -2.015 -1.830
C 0.950 1.652 1.709

Frequencies (harmonic, cm-1): 10, 17, 30, 38, 52, 69, 86, 108, 150, 176, 227, 283, 312, 334, 355, 387, 401, 415, 458, 496, 520, 558, 587, 608, 642, 664, 669, 697, 710, 762, 821, 826, 841, 862, 946, 964, 982, 991, 1022, 1036, 1060, 1061, 1120, 1125, 1140, 1198, 1210, 1226, 1255, 1289, 1303, 1315, 1334, 1341, 1406, 1440, 1444, 1478, 1480, 1495, 1530, 1535, 1622, 1645, 1720, 1758, 3057, 3065, 3106, 3126, 3136, 3160, 3177, 3183, 3189, 3213, 3214, 3633
Zero-point energy: 561.7 kJ/mol
Entropy at 298.15 K (vibrations below 60 cm^-1 counted as 60): 553.6 J/(mol K)
Rotational constants (GHz): 0.601, 0.235, 0.195

### CC(=O)OCC(=O)SCBr, C5H7BrO3S

17
C5H7BrO3S
H -0.187 -0.803 -2.373
O 1.109 0.037 -1.078
Br -4.343 0.903 0.006
H 3.473 0.660 1.099
H -2.859 1.231 1.969
H -2.872 -0.487 1.439
C 0.119 -0.947 -1.340
S -1.240 0.819 0.308
H 3.426 1.081 -0.635
C 2.834 0.909 0.261
O 1.722 -1.183 0.709
H 0.506 -1.952 -1.195
H 2.279 1.822 0.473
C -1.106 -0.786 -0.461
O -1.927 -1.653 -0.340
C -2.798 0.550 1.129
C 1.863 -0.203 0.030

Frequencies (harmonic, cm-1): 29, 42, 57, 65, 78, 90, 191, 228, 293, 309, 376, 466, 487, 568, 592, 608, 618, 686, 760, 820, 847, 998, 1026, 1073, 1090, 1141, 1161, 1225, 1260, 1296, 1377, 1412, 1418, 1462, 1480, 1487, 1767, 1819, 3066, 3092, 3114, 3142, 3158, 3186, 3198
Zero-point energy: 315.0 kJ/mol
Entropy at 298.15 K (vibrations below 60 cm^-1 counted as 60): 468.1 J/(mol K)
Rotational constants (GHz): 2.194, 0.333, 0.315

### CC(=O)OCC(=O)SCC(C)(C)C, C9H16O3S

29
C9H16O3S
H 1.987 -2.323 1.874
C -1.655 1.586 -1.100
H -1.135 1.076 -3.754
H 0.799 1.753 3.352
C -1.462 0.212 -3.172
C 2.373 -1.371 1.519
H -2.548 0.150 -3.242
H -1.041 -0.685 -3.628
O 0.071 -1.154 2.737
H 0.805 1.343 -2.257
S 1.254 0.595 -0.076
C 1.738 -1.092 0.168
C -1.031 0.335 -1.711
H -1.361 1.701 -0.057
C 0.902 -0.329 3.005
H -1.216 -0.843 0.111
H -1.041 -1.806 -1.358
C -1.488 -0.902 -0.943
H -2.573 -0.995 -1.005
H 3.450 -1.427 1.384
H 1.530 0.845 4.668
C 0.498 0.450 -1.711
H -1.350 2.481 -1.645
O 1.637 -1.966 -0.656
C 0.732 0.833 3.930
H -2.743 1.522 -1.137
O 2.149 -0.337 2.467
H 0.954 -0.422 -2.181
H -0.235 0.770 4.416

Frequencies (harmonic, cm-1): 28, 42, 55, 68, 81, 93, 98, 199, 210, 224, 238, 280, 288, 306, 327, 344, 374, 391, 409, 463, 478, 504, 564, 602, 621, 689, 730, 785, 849, 864, 934, 954, 956, 964, 999, 1027, 1051, 1054, 1072, 1091, 1144, 1175, 1228, 1264, 1288, 1297, 1312, 1322, 1376, 1400, 1406, 1411, 1428, 1453, 1463, 1480, 1485, 1487, 1492, 1494, 1511, 1514, 1526, 1745, 1812, 3023, 3025, 3032, 3052, 3065, 3091, 3098, 3102, 3105, 3106, 3110, 3114, 3117, 3141, 3156, 3184
Zero-point energy: 636.0 kJ/mol
Entropy at 298.15 K (vibrations below 60 cm^-1 counted as 60): 527.3 J/(mol K)
Rotational constants (GHz): 1.142, 0.437, 0.387

### CC(=O)OCC(=O)SC[C@H]1CO1, C7H10O4S

22
C7H10O4S
C -0.745 3.263 -1.627
H -1.586 0.076 -2.469
C -0.943 0.704 -1.853
S -0.733 -0.187 -0.296
C 1.408 -0.119 1.460
O 1.806 -2.574 0.631
O 1.506 1.213 -0.505
H 0.065 -3.466 3.070
C 0.020 -3.463 1.984
H 0.031 0.798 -2.329
H -1.003 -3.229 1.693
H -1.102 4.137 -1.098
C 0.874 0.420 0.145
C 0.932 -2.412 1.437
H 2.443 -0.411 1.302
H -2.513 2.062 -1.124
O 0.637 -1.195 1.971
H 0.325 3.165 -1.742
C -1.564 2.055 -1.649
H 1.350 0.678 2.197
H 0.308 -4.429 1.588
O -1.516 2.913 -2.786

Frequencies (harmonic, cm-1): 25, 48, 54, 62, 75, 89, 97, 194, 235, 244, 311, 369, 375, 420, 476, 498, 562, 602, 618, 684, 765, 814, 847, 863, 876, 986, 1000, 1028, 1070, 1072, 1091, 1120, 1146, 1163, 1183, 1228, 1259, 1269, 1298, 1300, 1378, 1411, 1440, 1460, 1466, 1480, 1487, 1537, 1749, 1819, 3066, 3073, 3090, 3123, 3130, 3142, 3143, 3155, 3186, 3225
Zero-point energy: 442.5 kJ/mol
Entropy at 298.15 K (vibrations below 60 cm^-1 counted as 60): 490.3 J/(mol K)
Rotational constants (GHz): 2.080, 0.393, 0.363

### CC(=O)OCC(=O)SCC=O, C6H8O4S

19
C6H8O4S
O 1.851 -0.719 0.954
O 0.413 2.642 -3.206
H -1.623 0.396 -2.745
H 0.765 -0.189 3.855
C -0.671 -1.007 -0.755
H -1.864 2.091 -2.214
H 0.931 0.802 -2.565
C -1.209 1.225 -2.171
S -1.092 0.693 -0.450
H -1.369 -2.407 0.681
C 0.161 1.581 -2.694
H 0.444 1.220 2.853
O -0.600 -1.494 -1.853
O -0.261 -1.037 1.657
C 1.097 0.358 2.976
H 0.377 -2.501 0.322
C -0.462 -1.834 0.500
H 2.123 0.686 3.094
C 0.989 -0.506 1.761

Frequencies (harmonic, cm-1): 28, 46, 54, 68, 78, 96, 103, 209, 238, 308, 317, 373, 462, 475, 495, 566, 600, 618, 687, 721, 824, 846, 997, 1002, 1027, 1060, 1073, 1094, 1147, 1199, 1250, 1260, 1297, 1378, 1412, 1415, 1429, 1462, 1480, 1487, 1753, 1778, 1817, 2968, 3066, 3070, 3090, 3142, 3154, 3156, 3186
Zero-point energy: 364.0 kJ/mol
Entropy at 298.15 K (vibrations below 60 cm^-1 counted as 60): 475.9 J/(mol K)
Rotational constants (GHz): 1.507, 0.583, 0.510